# Geometry and vibrations of CC(=O)c1c[nH]c(C(=O)O)n1, C6H6N2O3, calculated (isolated molecules, Å, at the energy minimum)

Frequencies (harmonic, cm-1): 60, 89, 113, 121, 145, 217, 245, 336, 408, 477, 554, 590, 628, 641, 650, 680, 702, 752, 794, 843, 953, 1000, 1008, 1047, 1103, 1151, 1190, 1284, 1335, 1356, 1399, 1430, 1469, 1478, 1494, 1551, 1584, 1751, 1835, 3054, 3125, 3172, 3294, 3645, 3697
Zero-point energy: 77.8 kcal/mol
Entropy at 298.15 K (vibrations below 60 cm^-1 counted as 60): 415.0 J/(mol K)
Rotational constants (GHz): 2.770, 0.647, 0.526

17
CC(=O)c1c[nH]c(C(=O)O)n1
H 0.13 1.58 2.26
N -0.02 0.28 0.49
C 0.69 -0.07 -1.62
O 2.07 3.16 0.62
H -2.42 -1.22 0.83
H 1.95 1.65 -1.58
C -0.12 -0.53 -0.61
C -1.78 -2.06 0.57
N 1.29 1.04 -1.13
O -1.03 -2.40 -1.68
H 0.87 -0.45 -2.61
C 0.84 1.22 0.14
H -1.11 -2.21 1.41
H -2.37 -2.95 0.39
O 0.72 2.34 2.20
C 1.28 2.34 0.99
C -0.98 -1.73 -0.66